Bonds broken and formed (computed, isolated molecules, 298.15 K, bond dissociation enthalpies in kJ/mol, ±2 kJ/mol)

O=C(O)c1ccc(C2CC2)nn1 + ClCl -> O=C(O)c1ccc(C2(Cl)CC2)nn1 + Cl: ΔH -114 kJ/mol
  broken: C-H in O=C(O)c1ccc(C2CC2)nn1 424, Cl-Cl in ClCl 242
  formed: C-Cl in O=C(O)c1ccc(C2(Cl)CC2)nn1 349, H-Cl in Cl 431

O=C(O)c1ccc(CO)nn1 + Br -> OCBr + O=C(O)c1cccnn1: ΔH 34 kJ/mol
  broken: C-C in O=C(O)c1ccc(CO)nn1 417, Br-H in Br 365
  formed: C-Br in OCBr 287, C-H in O=C(O)c1cccnn1 461